## Calculated proton affinities (gas phase, 298.15 K, from a machine-learned potential, ±2 kJ/mol)

### COc1ccc(C=CC(=O)O)cc1

| ion formed | atom | proton affinity (kJ/mol) |
| --- | --- | --- |
| COc1ccc(C=CC(O)=[OH+])cc1 | O | 877.1 |
| C[OH+]c1ccc(C=CC(=O)O)cc1 | O | 769.6 |

### NC(=O)C(N)(O)COC(F)(F)F

| ion formed | atom | proton affinity (kJ/mol) |
| --- | --- | --- |
| NC(=O)C([NH3+])(O)COC(F)(F)F | N | 886.8 |
| NC(=[OH+])C(N)(O)COC(F)(F)F | O | 868.1 |

### SC1C=CNC=C1

| ion formed | atom | proton affinity (kJ/mol) |
| --- | --- | --- |
| SC1C=C[NH2+]C=C1 | N | 846.4 |

### CN(c1cncnc1)C1(O)CNc2cc[nH]c2C1F

| ion formed | atom | proton affinity (kJ/mol) |
| --- | --- | --- |
| CN(c1cnc[nH+]c1)C1(O)CNc2cc[nH]c2C1F | N | 953.7 |
| C[NH+](c1cncnc1)C1(O)CNc2cc[nH]c2C1F | N | 930.4 |
| CN(c1cncnc1)C1(O)C[NH2+]c2cc[nH]c2C1F | N | 923.9 |

### NCC(=O)NCCO

| ion formed | atom | proton affinity (kJ/mol) |
| --- | --- | --- |
| NCC(=[OH+])NCCO | O | 942.4 |
| [NH3+]CC(=O)NCCO | N | 932.1 |

### CS(=O)(=O)CNC(=O)C(C=O)CCl

| ion formed | atom | proton affinity (kJ/mol) |
| --- | --- | --- |
| CS(=O)(=O)CNC(=[OH+])C(C=O)CCl | O | 877.1 |

### N#CCC=NCS

| ion formed | atom | proton affinity (kJ/mol) |
| --- | --- | --- |
| N#CCC=[NH+]CS | N | 883.0 |
| [NH+]#CCC=NCS | N | 798.2 |
| N#CCC=NC[SH2+] | S | 770.9 |

### O=C(Cc1ccc(F)cc1)SCCl

| ion formed | atom | proton affinity (kJ/mol) |
| --- | --- | --- |
| [OH+]=C(Cc1ccc(F)cc1)SCCl | O | 825.9 |
| O=C(Cc1ccc(F)cc1)[SH+]CCl | S | 782.5 |